A distorted molecule: computed positions (bohr) and forces (hartree/bohr, ±0.00018); atoms in the order of the SMILES, hydrogens last

C=C(C)CC(=O)O/N=C\C(F)F

Energy above the relaxed shape: 0.0130 hartree

atom,x (bohr),y (bohr),z (bohr),Fx (hartree/bohr),Fy (hartree/bohr),Fz (hartree/bohr)
C1,0.125,1.887,-4.202,-0.0431,-0.0186,0.0192
C2,-1.483,2.093,-2.206,0.0174,-0.0041,-0.0436
C3,-4.123,1.067,-2.231,0.0153,-0.0188,0.0113
C4,-0.659,3.500,0.020,-0.0209,0.0176,0.0436
C5,-0.833,1.867,2.418,0.0159,0.0087,-0.0388
O6,-2.172,2.175,4.161,-0.0116,-0.0012,0.0207
O7,0.875,-0.088,2.081,-0.0130,0.0027,0.0184
N8,0.781,-1.738,4.212,0.0257,-0.0235,-0.0211
C9,2.209,-3.643,3.637,-0.0071,-0.0170,0.0467
C10,3.620,-4.064,1.232,0.0281,-0.0132,0.0026
F11,4.095,-6.610,0.964,-0.0066,0.0139,0.0041
F12,5.972,-2.932,1.357,-0.0187,-0.0039,0.0000
H13,-0.452,0.804,-5.831,0.0007,0.0020,-0.0037
H14,1.987,2.543,-4.106,0.0230,0.0112,0.0005
H15,-4.497,0.034,-3.932,-0.0019,-0.0012,-0.0122
H16,-5.497,2.510,-1.973,-0.0118,0.0135,0.0018
H17,-4.396,-0.322,-0.706,0.0014,0.0060,0.0001
H18,1.244,4.202,-0.065,0.0092,0.0019,-0.0068
H19,-1.941,5.135,0.416,0.0097,-0.0120,-0.0042
H20,2.457,-5.172,5.183,-0.0068,0.0297,-0.0285
H21,2.661,-3.431,-0.424,-0.0048,0.0062,-0.0101